Enthalpies of isomers, computed (gas phase, 298.15 K)

**C9H19NO (±2 kJ/mol)**

isomer,ΔH relative to the lowest isomer listed (kJ/mol)
CC(C)CN(C)/C=C/CCO,149.6
CN(C)/C=C(\O)CC(C)(C)C,123.0
CC(C)(C)N1CCC(O)CC1,80.5
CCC[C@H](CC)CNC(C)=O,3.1
CC(=O)NCC[C@H](C)C(C)C,0.0

**C14H29BrFN4O3P (±1.4 kJ/mol)**

isomer,ΔH relative to the lowest isomer listed (kJ/mol)
CP(C)[C@H]1CN([C@](O)(F)CN)[C@@H](NN)C[C@@H]1O[C@@H]1[C@@H](O)CC[C@H]1Br,33.3
CP(C)[C@H]1CN([C@](O)(F)CN)[C@H](NN)C[C@@H]1O[C@H]1[C@@H](Br)CC[C@H]1O,30.1
CP(C)[C@H]1CN([C@](O)(F)CN)[C@@H](NN)C[C@@H]1O[C@@H]1[C@H](O)CC[C@H]1Br,19.8
CP(C)[C@H]1CN([C@@](O)(F)CN)[C@H](NN)C[C@H]1O[C@@H]1[C@@H](O)CC[C@H]1Br,0.0

**C5H11NO3S (±1.9 kJ/mol)**

isomer,ΔH relative to the lowest isomer listed (kJ/mol)
CS(=O)(=O)[C@H]1CO[C@@H](N)C1,93.4
CC(=O)NC[C@H](O)[S@@](C)=O,62.0
C[C@H](CC(N)=O)S(C)(=O)=O,0.0

**C11H13NO2 (±3 kJ/mol)**

isomer,ΔH relative to the lowest isomer listed (kJ/mol)
O=[N+]([O-])c1ccc(CCC2CC2)cc1,401.2
CC(C)(C)c1cc(-c2ccco2)on1,239.3
C=Cc1cc(C(=O)OC)cc(CC)n1,91.6
O=C(O[C@H]1CCNC1)c1ccccc1,67.2
Cc1cccc(C(=O)CC(N)=O)c1C,0.0

**C10H10ClN3O4 (±1.2 kJ/mol)**

isomer,ΔH relative to the lowest isomer listed (kJ/mol)
COC(=O)[C@H](Cl)c1cnc(/C=N\O)nc1C(C)=O,0.1
COC(=O)[C@H](Cl)c1cnc(/C=N/O)nc1C(C)=O,0.0

**C5H11OPS (±0.8 kJ/mol)**

isomer,ΔH relative to the lowest isomer listed (kJ/mol)
CP(C)/C=C\OCS,9.3
CP(C)/C=C/OCS,0.0